Proton affinities, calculated (gas phase, 298.15 K, ±0.02 eV)

COC1CCCC(C(F)(F)F)C1

ion formed: atom; proton affinity (eV)
C[OH+]C1CCCC(C(F)(F)F)C1: O; 8.387

NC(=O)C=CC=Cc1ccc(F)c(Br)c1

NC(=[OH+])C=CC=Cc1ccc(F)c(Br)c1: O; 9.363